**Heats of reaction, computed (isolated molecules, 298.15 K, ±2 to 5 kJ/mol)**

reaction: ΔH (kJ/mol); ΔG (kJ/mol)
- C=CCOC(=O)COP(=O)(OC)OC + ClCl → C=CCOC(=O)C(Cl)OP(=O)(OC)OC + Cl: -107; -105
- C=CCOC(=O)COP(=O)(OC)OC + Cl → COP(=O)(OC)OCC(=O)OCC(C)Cl: -73; -24
- CC(=O)NC1CCNC(N=Cc2nnc[nH]2)C1 + C → C=NC1CC(NC(C)=O)CCN1 + Cc1nnc[nH]1: 49; 35
- CC(=O)NC1CCNC(N=Cc2nnc[nH]2)C1 + ClCl → CC(=O)NC1CCNC(N=Cc2nnc[nH]2)C1Cl + Cl: -119; -114
- Clc1ccc2nc[nH]c2c1 + O[N+](=O)[O-] → O=[N+]([O-])c1cc(Cl)cc2[nH]cnc12 + O: -101; -96
- Clc1ccc2nc[nH]c2c1 + ClCl → Clc1ccc2nc[nH]c2c1Cl + Cl: -117; -115
- CC(=O)OC(CCl)c1ccc([N+](=O)[O-])cc1 + O[N+](=O)[O-] → CC(=O)OC(CCl)c1ccc([N+](=O)[O-])cc1[N+](=O)[O-] + O: -104; -95
- CC(=O)OC(CCl)c1ccc([N+](=O)[O-])cc1 + ClCl → CC(=O)OC(CCl)c1ccc([N+](=O)[O-])cc1Cl + Cl: -117; -112
- O=C(Nc1ccnnc1)Nc1cccc2ccccc12 + O → Nc1ccnnc1 + O=C(O)Nc1cccc2ccccc12: 3; -6
- O=C(Nc1ccnnc1)Nc1cccc2ccccc12 + O[N+](=O)[O-] → O=C(Nc1ccnnc1[N+](=O)[O-])Nc1cccc2ccccc12 + O: -115; -105
- CC(CO)N=[N+]=[N-] + C → CCN=[N+]=[N-] + CCO: 29; 19
- CC(CO)N=[N+]=[N-] + C#C → CC(CO)n1ccnn1: -277; -222
- CC(=O)CC=NC(C)=O + ClCl → CC(=O)CC=NC(=O)CCl + Cl: -100; -94
- CC(=O)CC=NC(C)=O + [H][H] → CC(=O)N=CCC(C)O: -72; -30
- CCNc1cccc(N(C)C)c1 + C → CC + CNc1cccc(N(C)C)c1: 19; 16
- CCNc1cccc(N(C)C)c1 + O[N+](=O)[O-] → CCNc1cc(N(C)C)ccc1[N+](=O)[O-] + O: -152; -147
- C=C(CO)COC=CC1CO1 + C=CC=C → C=C(CO)COC1CC=CCC1C1CO1: -161; -101
- C=C(CO)COC=CC1CO1 + O → C=C(CO)COC(O)CC1CO1: -68; -22
- COc1cccc(OC[N+](=O)[O-])c1 + O[N+](=O)[O-] → COc1cc(OC[N+](=O)[O-])cc([N+](=O)[O-])c1 + O: -123; -117
- COc1cccc(OC[N+](=O)[O-])c1 + ClCl → COc1cc(OC[N+](=O)[O-])ccc1Cl + Cl: -113; -110
- CCSc1nnco1 + ClCl → CC(Cl)Sc1nnco1 + Cl: -111; -109
- CCSc1nnco1 + OO → CCS(=O)c1nnco1 + O: -178; -173